## Enthalpies of isomers of C15H21ClN4O2S (calculated, gas phase, 298.15 K, ±1.4 kJ/mol)

isomer: enthalpy above the lowest of these (kJ/mol)
- C[C@@H](c1nnc(Cl)cc1CS[C@H]1CCC[C@@H]([N+](=O)[O-])C1)[C@@H]1CN1: 15.6
- C[C@@H](c1nnc(Cl)cc1CS[C@H]1CCC[C@@H]([N+](=O)[O-])C1)[C@H]1CN1: 15.4
- C[C@@H](c1nnc(Cl)cc1CS[C@@H]1CCC[C@H]([N+](=O)[O-])C1)[C@H]1CN1: 3.4
- C[C@@H](c1nnc(Cl)cc1CS[C@@H]1CCC[C@H]([N+](=O)[O-])C1)[C@@H]1CN1: 0.0